**Bond dissociation enthalpies (calculated, gas phase, 298.15 K, ±0.6 kcal/mol)**

**COc1ccc2c(C)c[nH]c2c1**

bond: radicals formed | bond dissociation enthalpy (kcal/mol)
C-O: [CH3] (methyl radical) + Cc1c[nH]c2cc([O])ccc12 | 59.6
N-H: COc1ccc2c(c1)[N]C=C2C + [H] (hydrogen atom) | 87.9
C-H: [CH2]c1c[nH]c2cc(OC)ccc12 + [H] (hydrogen atom) | 88.9
C-H: [CH2]Oc1ccc2c(C)c[nH]c2c1 + [H] (hydrogen atom) | 97.1
C-O: C[O] (methoxy radical) + Cc1c[nH]c2c[c]ccc12 | 101.2
C-C: COc1ccc2[c]c[nH]c2c1 + [CH3] (methyl radical) | 110.4
C-H: COc1c[c]c2c(C)c[nH]c2c1 + [H] (hydrogen atom) | 113.0
C-H: COc1[c]cc2c(C)c[nH]c2c1 + [H] (hydrogen atom) | 113.2
C-H: COc1[c]c2[nH]cc(C)c2cc1 + [H] (hydrogen atom) | 113.7
C-H: COc1ccc2c(C)[c][nH]c2c1 + [H] (hydrogen atom) | 119.3

**COc1ccc2c(CO)c[nH]c2c1**

C-O: [CH3] (methyl radical) + [O]c1ccc2c(CO)c[nH]c2c1 | 60.6
C-O: [CH2]c1c[nH]c2cc(OC)ccc12 + [OH] (hydroxyl radical) | 81.4
C-H: COc1ccc2c([CH]O)c[nH]c2c1 + [H] (hydrogen atom) | 85.2
N-H: COc1ccc2c(c1)[N]C=C2CO + [H] (hydrogen atom) | 89.6
C-H: [CH2]Oc1ccc2c(CO)c[nH]c2c1 + [H] (hydrogen atom) | 97.2
C-O: C[O] (methoxy radical) + OCc1c[nH]c2c[c]ccc12 | 101.3
O-H: COc1ccc2c(C[O])c[nH]c2c1 + [H] (hydrogen atom) | 105.8
C-C: COc1ccc2[c]c[nH]c2c1 + [CH2]O | 107.1
C-H: COc1[c]cc2c(CO)c[nH]c2c1 + [H] (hydrogen atom) | 113.2
C-H: COc1c[c]c2c(CO)c[nH]c2c1 + [H] (hydrogen atom) | 113.7
C-H: COc1[c]c2[nH]cc(CO)c2cc1 + [H] (hydrogen atom) | 113.8
C-H: COc1ccc2c(CO)[c][nH]c2c1 + [H] (hydrogen atom) | 119.4

**COc1ccc2c(Cc3ccccc3)c[nH]c2c1**

C-O: [CH3] (methyl radical) + [O]c1ccc2c(Cc3ccccc3)c[nH]c2c1 | 59.8
C-H: COc1ccc2c([CH]c3ccccc3)c[nH]c2c1 + [H] (hydrogen atom) | 81.2
N-H: COc1ccc2c(c1)[N]C=C2Cc1ccccc1 + [H] (hydrogen atom) | 88.2
C-C: [CH2]c1c[nH]c2cc(OC)ccc12 + [c]1ccccc1 (phenyl radical) | 90.4
C-H: [CH2]Oc1ccc2c(Cc3ccccc3)c[nH]c2c1 + [H] (hydrogen atom) | 97.1
C-C: COc1ccc2[c]c[nH]c2c1 + [CH2]c1ccccc1 (benzyl radical) | 98.5
C-O: C[O] (methoxy radical) + [c]1ccc2c(Cc3ccccc3)c[nH]c2c1 | 101.3
C-H: COc1ccc2c(Cc3c[c]ccc3)c[nH]c2c1 + [H] (hydrogen atom) | 112.3
C-H: COc1ccc2c(Cc3[c]cccc3)c[nH]c2c1 + [H] (hydrogen atom) | 112.3
C-H: COc1ccc2c(Cc3cc[c]cc3)c[nH]c2c1 + [H] (hydrogen atom) | 112.8
C-H: COc1c[c]c2c(Cc3ccccc3)c[nH]c2c1 + [H] (hydrogen atom) | 112.9
C-H: COc1[c]cc2c(Cc3ccccc3)c[nH]c2c1 + [H] (hydrogen atom) | 113.1
C-H: COc1[c]c2[nH]cc(Cc3ccccc3)c2cc1 + [H] (hydrogen atom) | 113.7
C-H: COc1ccc2c(Cc3ccccc3)[c][nH]c2c1 + [H] (hydrogen atom) | 119.4